**Calculated electron affinities of radicals (isolated molecules, 298.15 K, ±0.03 eV)**

radical: anion, electron affinity (eV)
CC(C)c1nc2ccc(C[NH])cc2[nH]1: CC(C)c1nc2ccc(C[NH-])cc2[nH]1, 1.058
CC(C)C1=Nc2ccc(CN)cc2[N]1: CC(C)c1nc2ccc(CN)cc2[n-]1, 3.139